Computed positions (Å), relaxed molecules. Atoms in the order of the SMILES, hydrogens last

# CP(C)[C@@H]1NC(=O)[C@@H]1[C@@H]1CO1

Bonds of each atom but hydrogen, with their lengths:
C1: P2 1.85, H12 1.09, H13 1.09, H14 1.09
P2: C1 1.85, C3 1.83, C4 1.85
C3: P2 1.83, H15 1.09, H16 1.10, H17 1.08
C4: P2 1.85, N5 1.47, C8 1.56, H18 1.09
N5: C4 1.47, C6 1.37, H19 1.00
C6: N5 1.37, O7 1.20, C8 1.54
O7: C6 1.20
C8: C4 1.56, C6 1.54, C9 1.50, H20 1.09
C9: C8 1.50, C10 1.46, O11 1.43, H21 1.08
C10: C9 1.46, O11 1.43, H22 1.08, H23 1.09
O11: C9 1.43, C10 1.43

Angles: C1–P2–C3 99°, C1–P2–C4 97°, C3–P2–C4 103°, P2–C4–N5 120°, P2–C4–C8 120°, N5–C4–C8 87°, C4–N5–C6 96°, N5–C6–O7 133°, N5–C6–C8 91°, O7–C6–C8 136°, C4–C8–C6 86°, C4–C8–C9 120°, C6–C8–C9 117°, C8–C9–C10 121°, C8–C9–O11 117°, C10–C9–O11 59°, C9–C10–O11 59°, C9–O11–C10 61°

atom	x (Å)	y (Å)	z (Å)
C1	0.46	-1.44	2.70
P2	-0.18	-1.37	0.97
C3	-1.65	-0.32	1.25
C4	1.06	-0.16	0.31
N5	0.92	1.27	0.63
C6	0.81	1.69	-0.67
O7	0.63	2.77	-1.17
C8	1.01	0.25	-1.19
C9	-0.05	-0.30	-2.09
C10	-0.74	0.55	-3.06
O11	-1.39	0.14	-1.85
H12	-0.23	-2.03	3.30
H13	1.43	-1.94	2.71
H14	0.55	-0.45	3.15
H15	-2.08	-0.02	0.30
H16	-2.39	-0.92	1.79
H17	-1.42	0.56	1.84
H18	2.04	-0.55	0.60
H19	0.85	1.77	1.49
H20	1.98	0.15	-1.67
H21	0.03	-1.36	-2.30
H22	-1.13	0.11	-3.96
H23	-0.48	1.61	-3.08

# C=C[C@@H](OC/C=C\CC#N)C1CCC1

Bonds of each atom but hydrogen, with their lengths:
C1: C2 1.34, H15 1.08, H16 1.07
C2: C1 1.34, C3 1.50, H17 1.08
C3: C2 1.50, O4 1.42, C11 1.51, H18 1.10
O4: C3 1.42, C5 1.41
C5: O4 1.41, C6 1.49, H19 1.10, H20 1.10
C6: C5 1.49, C7 1.33, H21 1.08
C7: C6 1.33, C8 1.51, H22 1.08
C8: C7 1.51, C9 1.47, H23 1.08, H24 1.09
C9: C8 1.47, N10 1.15
N10: C9 1.15
C11: C3 1.51, C12 1.55, C14 1.54, H25 1.09
C12: C11 1.55, C13 1.55, H26 1.08, H27 1.09
C13: C12 1.55, C14 1.54, H28 1.09, H29 1.09
C14: C11 1.54, C13 1.54, H30 1.09, H31 1.09

Angles: C1–C2–C3 124°, C2–C3–O4 112°, C2–C3–C11 112°, O4–C3–C11 107°, C3–O4–C5 113°, O4–C5–C6 112°, C5–C6–C7 130°, C6–C7–C8 128°, C7–C8–C9 112°, C8–C9–N10 179°, C3–C11–C12 118°, C3–C11–C14 118°, C12–C11–C14 88°, C11–C12–C13 88°, C12–C13–C14 89°, C11–C14–C13 88°

C3 [C@@H]: H18, O4, C11 clockwise seen from C2
C6=C7 Z: C5 and C8 on the same side

atom	x (Å)	y (Å)	z (Å)
C1	0.60	-3.16	-1.33
C2	0.06	-2.32	-0.44
C3	0.42	-0.87	-0.33
O4	-0.72	-0.04	-0.46
C5	-1.25	-0.02	-1.77
C6	-2.31	1.02	-1.94
C7	-2.85	1.85	-1.05
C8	-2.57	1.93	0.43
C9	-1.64	3.02	0.75
N10	-0.90	3.87	1.00
C11	1.04	-0.55	1.01
C12	1.62	0.87	1.21
C13	2.78	0.22	2.00
C14	2.44	-1.12	1.32
H15	0.33	-4.21	-1.36
H16	1.33	-2.82	-2.04
H17	-0.68	-2.67	0.27
H18	1.14	-0.62	-1.13
H19	-0.44	0.19	-2.49
H20	-1.66	-1.00	-2.04
H21	-2.65	1.11	-2.96
H22	-3.58	2.56	-1.42
H23	-2.14	1.01	0.80
H24	-3.50	2.12	0.97
H25	0.33	-0.79	1.80
H26	1.01	1.61	1.71
H27	1.97	1.28	0.26
H28	3.78	0.62	1.85
H29	2.57	0.19	3.07
H30	2.49	-2.04	1.91
H31	3.01	-1.26	0.40

# O=[N+]([O-])[C@@H]1C[C@H]2CCC[C@@H]1C2

Bonds of each atom but hydrogen, with their lengths:
O1: N2 1.23
N2: O1 1.23, O3 1.22, C4 1.50
O3: N2 1.22
C4: N2 1.50, C5 1.53, C10 1.54, H12 1.09
C5: C4 1.53, C6 1.54, H13 1.09, H14 1.09
C6: C5 1.54, C7 1.53, C11 1.53, H15 1.08
C7: C6 1.53, C8 1.53, H16 1.10, H17 1.09
C8: C7 1.53, C9 1.53, H18 1.10, H19 1.09
C9: C8 1.53, C10 1.53, H20 1.09, H21 1.10
C10: C4 1.54, C9 1.53, C11 1.52, H22 1.10
C11: C6 1.53, C10 1.52, H23 1.09, H24 1.10

Angles: O1–N2–O3 125°, O1–N2–C4 117°, O3–N2–C4 119°, N2–C4–C5 112°, N2–C4–C10 108°, C5–C4–C10 105°, C4–C5–C6 106°, C5–C6–C7 111°, C5–C6–C11 102°, C7–C6–C11 109°, C6–C7–C8 111°, C7–C8–C9 113°, C8–C9–C10 111°, C4–C10–C9 109°, C4–C10–C11 103°, C9–C10–C11 110°, C6–C11–C10 101°

atom	x (Å)	y (Å)	z (Å)
O1	-0.33	-0.15	-3.59
N2	-0.86	-0.43	-2.52
O3	-2.04	-0.70	-2.38
C4	0.01	-0.37	-1.30
C5	-0.34	-1.46	-0.28
C6	-0.72	-0.71	1.01
C7	0.52	-0.38	1.85
C8	1.59	0.31	1.01
C9	1.02	1.42	0.13
C10	-0.26	0.97	-0.58
C11	-1.31	0.59	0.45
H12	1.02	-0.43	-1.70
H13	-1.19	-2.03	-0.65
H14	0.49	-2.15	-0.14
H15	-1.43	-1.28	1.60
H16	0.21	0.27	2.68
H17	0.93	-1.29	2.30
H18	2.38	0.72	1.66
H19	2.08	-0.43	0.38
H20	1.77	1.75	-0.59
H21	0.77	2.29	0.75
H22	-0.59	1.74	-1.29
H23	-2.27	0.40	-0.02
H24	-1.44	1.36	1.22

# CC(=O)C[C@@H](O)[C@H](O)Cc1ccc([N+](=O)[O-])cc1

Bonds of each atom but hydrogen, with their lengths:
C1: C2 1.51, H19 1.08, H20 1.08, H21 1.09
C2: C1 1.51, O3 1.22, C4 1.52
O3: C2 1.22
C4: C2 1.52, C5 1.52, H22 1.09, H23 1.09
C5: C4 1.52, O6 1.42, C7 1.52, H24 1.10
O6: C5 1.42, H25 0.96
C7: C5 1.52, O8 1.41, C9 1.52, H26 1.10
O8: C7 1.41, H27 0.97
C9: C7 1.52, C10 1.51, H28 1.09, H29 1.09
C10: C9 1.51, C11 1.40, C18 1.40
C11: C10 1.40, C12 1.38, H30 1.08
C12: C11 1.38, C13 1.39, H31 1.08
C13: C12 1.39, N14 1.46, C17 1.38
N14: C13 1.46, O15 1.22, O16 1.23
O15: N14 1.22
O16: N14 1.23
C17: C13 1.38, C18 1.39, H32 1.08
C18: C10 1.40, C17 1.39, H33 1.07

Angles: C1–C2–O3 122°, C1–C2–C4 116°, O3–C2–C4 122°, C2–C4–C5 113°, C4–C5–O6 111°, C4–C5–C7 114°, O6–C5–C7 105°, C5–C7–O8 110°, C5–C7–C9 113°, O8–C7–C9 107°, C7–C9–C10 111°, C9–C10–C11 120°, C9–C10–C18 121°, C11–C10–C18 119°, C10–C11–C12 121°, C11–C12–C13 118°, C12–C13–N14 119°, C12–C13–C17 122°, N14–C13–C17 119°, C13–N14–O15 118°, C13–N14–O16 117°, O15–N14–O16 124°, C13–C17–C18 119°, C10–C18–C17 120°

C5 [C@@H]: H24, O6, C7 clockwise seen from C4
C7 [C@H]: H26, O8, C9 anticlockwise seen from C5

atom	x (Å)	y (Å)	z (Å)
C1	0.56	-4.55	2.55
C2	-0.22	-3.27	2.70
O3	-1.09	-3.15	3.54
C4	0.13	-2.15	1.74
C5	-0.83	-0.98	1.83
O6	-0.83	-0.43	3.14
C7	-0.46	0.18	0.92
O8	-1.32	1.27	1.17
C9	-0.59	-0.16	-0.56
C10	-0.15	0.99	-1.43
C11	1.18	1.08	-1.85
C12	1.61	2.14	-2.63
C13	0.69	3.12	-2.98
N14	1.14	4.24	-3.81
O15	2.31	4.27	-4.15
O16	0.31	5.09	-4.11
C17	-0.63	3.06	-2.58
C18	-1.05	1.99	-1.80
H19	0.36	-5.21	3.38
H20	1.62	-4.34	2.48
H21	0.27	-5.04	1.62
H22	1.14	-1.82	1.98
H23	0.16	-2.57	0.73
H24	-1.85	-1.31	1.58
H25	-1.16	-1.12	3.72
H26	0.58	0.46	1.14
H27	-1.39	1.34	2.13
H28	0.02	-1.03	-0.79
H29	-1.63	-0.41	-0.76
H30	1.88	0.31	-1.57
H31	2.63	2.23	-2.97
H32	-1.31	3.84	-2.88
H33	-2.07	1.93	-1.47